Calculated isomers (isolated molecules, 298.15 K)

C6H7NS (±0.8 kJ/mol)

isomer: enthalpy above the lowest of these (kJ/mol)
N/C=C/c1cccs1: 4
N/C=C\c1cccs1: 0

C13H17ClO (±1 kJ/mol)

CO[C@@H]1CC[C@@H](c2ccc(Cl)cc2)CC1: 1
CO[C@@H]1CC[C@H](c2ccc(Cl)cc2)CC1: 0

C9H8ClN3O (±3 kJ/mol)

N#CCNC(=O)Nc1ccc(Cl)cc1: 96
N#Cc1ccc(NC(=O)NCCl)cc1: 69
CC(=O)Nc1nc2ccc(Cl)cc2[nH]1: 0